Calculated enthalpies of isomers (gas phase, 298.15 K, ±0.011 eV):

**C3H7BrOSi**

isomer: ΔH relative to the lowest isomer listed (eV)
BrC[SiH2][C@@H]1CO1: 1.053
[SiH3]/C=C/OCBr: 0.820
O=C[C@@H](Br)C[SiH3]: 0.191
CC(=O)[SiH2]CBr: 0.000

**C10H19N**

NC[C@@H]1CCC[C@@H](C2CC2)C1: 0.066
NC[C@@H]1CCC[C@H](C2CC2)C1: 0.000